**Conformers (computed, gas phase, atoms numbered as in the SMILES, hydrogens last, ±0.4 kJ/mol)**

COC(=O)CC(=O)/C=C(/O)P(C)C

conformer	shape	energy above the lowest (kJ/mol)
1	C1-O2-C3-O4 1°; O2-C3-C5-C6 96°; C3-C5-C6-O7 -125°; C5-C6-C8-C9 172°; C8-C9-O10-H20 3°	0.00
2	C1-O2-C3-O4 -4°; O2-C3-C5-C6 -84°; C3-C5-C6-O7 0°; C5-C6-C8-C9 175°; C8-C9-O10-H20 177°	9.95
3	C1-O2-C3-O4 1°; O2-C3-C5-C6 -170°; C3-C5-C6-O7 -105°; C5-C6-C8-C9 -158°; C8-C9-O10-H20 -170°	11.89
4	C1-O2-C3-O4 -1°; O2-C3-C5-C6 163°; C3-C5-C6-O7 108°; C5-C6-C8-C9 162°; C8-C9-O10-H20 172°	12.02

O=C(CCC(=O)C(F)F)B(O)O

conformer	shape	energy above the lowest (kJ/mol)
1	O1-C2-C3-C4 112°; C2-C3-C4-C5 175°; C3-C4-C5-O6 -7°; C4-C5-C7-F8 52°; O1-C2-B10-O11 -180°; hydrogen bond O12-H···O1 2.27 Å	0.00
2	O1-C2-C3-C4 111°; C2-C3-C4-C5 176°; C3-C4-C5-O6 -6°; C4-C5-C7-F8 145°; O1-C2-B10-O11 -178°; hydrogen bond O12-H···O1 2.27 Å	6.67
3	O1-C2-C3-C4 -108°; C2-C3-C4-C5 179°; C3-C4-C5-O6 -78°; C4-C5-C7-F8 -53°; O1-C2-B10-O11 180°; hydrogen bond O12-H···O1 2.28 Å	6.69
4	O1-C2-C3-C4 -102°; C2-C3-C4-C5 -180°; C3-C4-C5-O6 77°; C4-C5-C7-F8 -177°; O1-C2-B10-O11 176°	45.22

O=C(O)[C@H]1CC[C@H](c2ccc(Cl)cc2)C1

conformer	shape	energy above the lowest (kJ/mol)
1	O1-C2-O3-H16 1°; O1-C2-C4-C5 -98°; C6-C7-C8-C9 -57°	0.00
2	O1-C2-O3-H16 1°; O1-C2-C4-C5 -100°; C6-C7-C8-C9 -57°	0.05
3	O1-C2-O3-H16 -1°; O1-C2-C4-C5 -29°; C6-C7-C8-C9 122°	0.22
4	O1-C2-O3-H16 0°; O1-C2-C4-C5 -105°; C6-C7-C8-C9 130°	2.07
5	O1-C2-O3-H16 1°; O1-C2-C4-C5 -102°; C6-C7-C8-C9 -125°	3.32

O=C(O)[C@H]1CC[C@@H](c2ccc(Cl)cc2)C1

conformer	shape	energy above the lowest (kJ/mol)
1	O1-C2-O3-H16 1°; O1-C2-C4-C5 -92°; C6-C7-C8-C9 63°	0.00
2	O1-C2-O3-H16 -1°; O1-C2-C4-C5 -20°; C6-C7-C8-C9 -122°	3.57
3	O1-C2-O3-H16 -1°; O1-C2-C4-C5 -20°; C6-C7-C8-C9 -122°	4.48
4	O1-C2-O3-H16 0°; O1-C2-C4-C5 120°; C6-C7-C8-C9 59°	6.48